## Calculated interaction energies (isolated molecules, molecules kept rigid in the shapes that they have in contact, zero with the same shapes far apart, from a machine-learned potential, ±0.1 kcal/mol)

### methoxide, C[O-] and trimethylamine, CN(C)C, O···C

distance (Å)	energy (kcal/mol)
2.75	-9.4
2.95	-12.3
3.15	-13.1
3.35	-12.6
3.55	-11.7
3.85	-9.8
4.15	-8.0
4.65	-5.5
5.15	-3.8
6.15	-2.0
7.15	-1.2
9.15	-0.5

### C=C=CCOC and water, O, O···H

distance (Å)	energy (kcal/mol)
1.50	-1.6
1.70	-5.4
1.90	-6.2
2.10	-5.8
2.30	-5.0
2.60	-3.8
2.90	-2.8
3.40	-1.7
3.90	-1.1
4.90	-0.5
5.90	-0.3
7.90	-0.1

### OC/C=C/C[SiH3] and fluoroform, FC(F)F, O···C

distance (Å)	energy (kcal/mol)
2.69	-1.8
2.89	-4.1
3.09	-4.7
3.29	-4.4
3.49	-3.8
3.79	-3.0
4.09	-2.3
4.59	-1.4
5.09	-0.9
6.09	-0.5
7.09	-0.3
9.09	-0.1

### O/N=C/Cl and methane, C, H···C

distance (Å)	energy (kcal/mol)
1.99	-0.2
2.19	-1.6
2.39	-1.9
2.59	-1.7
2.79	-1.4
3.09	-1.0
3.39	-0.7
3.89	-0.4
4.39	-0.2
5.39	-0.1
6.39	0.0
8.39	0.0